**Conformers (computed, gas phase, atoms numbered as in the SMILES, hydrogens last, machine-learned potential, ±0.1 kcal/mol)**

C=C[C@@H](N/C=C/c1ccc(N)cc1)C(N)=O:

conformer: shape, relative energy (kcal/mol)
- 1: C1-C2-C3-N4 135°; C2-C3-N4-C5 -82°; C3-N4-C5-C6 14°; C5-C6-C7-C8 161°; C9-C10-N11-H26 -28°; hydrogen bond N4-H···O16 2.08 Å, 0.00
- 2: C1-C2-C3-N4 -12°; C2-C3-N4-C5 -164°; C3-N4-C5-C6 -16°; C5-C6-C7-C8 -163°; C9-C10-N11-H26 27°, 0.50
- 3: C1-C2-C3-N4 -10°; C2-C3-N4-C5 -85°; C3-N4-C5-C6 20°; C5-C6-C7-C8 20°; C9-C10-N11-H26 -156°; hydrogen bond N4-H···O16 2.07 Å, 1.44
- 4: C1-C2-C3-N4 126°; C2-C3-N4-C5 -76°; C3-N4-C5-C6 -147°; C5-C6-C7-C8 18°; C9-C10-N11-H26 -157°, 1.47
- 5: C1-C2-C3-N4 14°; C2-C3-N4-C5 61°; C3-N4-C5-C6 13°; C5-C6-C7-C8 159°; C9-C10-N11-H26 -156°, 2.29

N#C[C@@H]1CC[C@@H]2CN(C(=O)Oc3cccc(O)c3)[C@H]21:

- 1: C7-N8-C9-O10 28°; N8-C9-O11-C12 176°; C9-O11-C12-C13 34°; C15-C16-O17-H31 178°, 0.00
- 2: C7-N8-C9-O10 29°; N8-C9-O11-C12 -180°; C9-O11-C12-C13 -150°; C15-C16-O17-H31 178°, 0.44
- 3: C7-N8-C9-O10 28°; N8-C9-O11-C12 180°; C9-O11-C12-C13 -147°; C15-C16-O17-H31 0°, 0.84
- 4: C7-N8-C9-O10 29°; N8-C9-O11-C12 -180°; C9-O11-C12-C13 41°; C15-C16-O17-H31 0°, 1.07

C[C@@H](c1nnno1)[C@@H]1CNC[C@@]2(C(F)F)CCC[C@@H]12:

- 1: C1-C2-C3-N4 -116°; C1-C2-C8-C9 176°; C11-C12-C13-F14 -172°; C2 on C8 axial; C13 on C12 axial; C16 on C12 equatorial; C18 on C19 axial, 0.00
- 2: C1-C2-C3-N4 33°; C1-C2-C8-C9 -63°; C11-C12-C13-F14 54°; C2 on C8 equatorial; C13 on C12 equatorial; C16 on C12 axial; C18 on C19 equatorial, 0.92
- 3: C1-C2-C3-N4 -3°; C1-C2-C8-C9 78°; C11-C12-C13-F14 52°; C2 on C8 equatorial; C13 on C12 equatorial; C16 on C12 axial; C18 on C19 equatorial, 1.54
- 4: C1-C2-C3-N4 46°; C1-C2-C8-C9 -56°; C11-C12-C13-F14 54°; C2 on C8 equatorial; C13 on C12 equatorial; C16 on C12 axial; C18 on C19 equatorial, 2.31
- 5: C1-C2-C3-N4 64°; C1-C2-C8-C9 176°; C11-C12-C13-F14 54°; C2 on C8 equatorial; C13 on C12 equatorial; C16 on C12 axial; C18 on C19 equatorial, 2.81

C[C@@H](c1nnno1)[C@@H]1CNC[C@]2(C(F)F)CCC[C@H]12:

- 1: C1-C2-C3-N4 -119°; C1-C2-C8-C9 -176°; C11-C12-C13-F14 175°; C2 on C8 equatorial; C13 on C12 axial; C16 on C12 equatorial; C18 on C19 axial, 0.00
- 2: C1-C2-C3-N4 -115°; C1-C2-C8-C9 -177°; C11-C12-C13-F14 -61°; C2 on C8 equatorial; C13 on C12 axial; C16 on C12 equatorial; C18 on C19 axial, 1.59
- 3: C1-C2-C3-N4 61°; C1-C2-C8-C9 -65°; C11-C12-C13-F14 174°; C2 on C8 equatorial; C13 on C12 axial; C16 on C12 equatorial; C18 on C19 axial, 1.62
- 4: C1-C2-C3-N4 -123°; C1-C2-C8-C9 -176°; C11-C12-C13-F14 65°, 2.46
- 5: C1-C2-C3-N4 -115°; C1-C2-C8-C9 -64°; C11-C12-C13-F14 -62°; C2 on C8 equatorial; C13 on C12 axial; C16 on C12 equatorial; C18 on C19 axial, 2.94

C[C@@H](c1nnno1)[C@H]1CNC[C@@]2(C(F)F)CCC[C@@H]12:

- 1: C1-C2-C3-N4 -117°; C1-C2-C8-C9 59°; C11-C12-C13-F14 -178°; C2 on C8 equatorial; C13 on C12 axial; C16 on C12 equatorial; C18 on C19 axial, 0.00
- 2: C1-C2-C3-N4 10°; C1-C2-C8-C9 171°; C11-C12-C13-F14 68°; C2 on C8 equatorial; C13 on C12 axial; C16 on C12 equatorial; C18 on C19 axial, 1.42
- 3: C1-C2-C3-N4 50°; C1-C2-C8-C9 60°; C11-C12-C13-F14 -175°; C2 on C8 equatorial; C13 on C12 axial; C16 on C12 equatorial; C18 on C19 axial, 2.30
- 4: C1-C2-C3-N4 -117°; C1-C2-C8-C9 61°; C11-C12-C13-F14 54°; C2 on C8 equatorial; C13 on C12 axial; C16 on C12 equatorial; C18 on C19 axial, 2.85
- 5: C1-C2-C3-N4 -124°; C1-C2-C8-C9 -39°; C11-C12-C13-F14 -178°; C2 on C8 equatorial; C13 on C12 axial; C16 on C12 equatorial; C18 on C19 axial, 2.86

C=CN1CCC(CO)CC1:

- 1: C1-C2-N3-C4 143°; C5-C6-C7-O8 -176°; C6-C7-O8-H21 -177°, 0.00
- 2: C1-C2-N3-C4 -8°; C5-C6-C7-O8 -179°; C6-C7-O8-H21 68°, 0.15
- 3: C1-C2-N3-C4 143°; C5-C6-C7-O8 -175°; C6-C7-O8-H21 -69°, 0.24
- 4: C1-C2-N3-C4 7°; C5-C6-C7-O8 -64°; C6-C7-O8-H21 71°, 0.62
- 5: C1-C2-N3-C4 157°; C5-C6-C7-O8 172°; C6-C7-O8-H21 176°, 5.19